**Deprotonation enthalpies of Sc1ncccc1CCl (calculated, isolated molecules, 298.15 K, from a machine-learned potential, ±2 kJ/mol)**

ion formed,atom,deprotonation enthalpy (kJ/mol)
[S-]c1ncccc1CCl,S,1398.4